Bonds broken and formed, computed (isolated molecules, 298.15 K, bond dissociation enthalpies in kJ/mol, ±2 kJ/mol):

CSCC(C)CC#N + N (ammonia) → CSN + CC(C)CC#N; broken S-C in CSCC(C)CC#N 309, N-H in N (ammonia) 449; formed S-N in CSN 281, C-H in CC(C)CC#N 428; ΔH 758 - 709 = 49 kJ/mol

COCNC(=O)NCS + Cl (hydrogen chloride) → CCl (chloromethane) + O=C(NCO)NCS; broken C-O in COCNC(=O)NCS 357, Cl-H in Cl (hydrogen chloride) 431; formed C-Cl in CCl (chloromethane) 350, O-H in O=C(NCO)NCS 452; ΔH 788 - 802 = -14 kJ/mol